**Conformers, calculated (gas phase, atoms numbered as in the SMILES, hydrogens last, ±0.004 eV)**

CO/C(COc1ccccc1)=N/CF

conformer: shape | energy above the lowest (eV)
- 1: C1-O2-C3-C4 177°; O2-C3-C4-O5 143°; C3-C4-O5-C6 -68°; C4-O5-C6-C7 177°; C3-N12-C13-F14 -160° | 0.000
- 2: C1-O2-C3-C4 -180°; O2-C3-C4-O5 -136°; C3-C4-O5-C6 68°; C4-O5-C6-C7 -178°; C3-N12-C13-F14 46° | 0.025
- 3: C1-O2-C3-C4 -177°; O2-C3-C4-O5 -132°; C3-C4-O5-C6 -176°; C4-O5-C6-C7 -3°; C3-N12-C13-F14 154° | 0.057
- 4: C1-O2-C3-C4 178°; O2-C3-C4-O5 -24°; C3-C4-O5-C6 -70°; C4-O5-C6-C7 -178°; C3-N12-C13-F14 51° | 0.059
- 5: C1-O2-C3-C4 -180°; O2-C3-C4-O5 -23°; C3-C4-O5-C6 -70°; C4-O5-C6-C7 -3°; C3-N12-C13-F14 -67° | 0.094

CO/C(COc1ccccc1)=N\CF

- 1: C1-O2-C3-C4 1°; O2-C3-C4-O5 -53°; C3-C4-O5-C6 -71°; C4-O5-C6-C7 178°; C3-N12-C13-F14 -179° | 0.000
- 2: C1-O2-C3-C4 11°; O2-C3-C4-O5 56°; C3-C4-O5-C6 75°; C4-O5-C6-C7 178°; C3-N12-C13-F14 177° | 0.000
- 3: C1-O2-C3-C4 -10°; O2-C3-C4-O5 -64°; C3-C4-O5-C6 177°; C4-O5-C6-C7 3°; C3-N12-C13-F14 -177° | 0.039
- 4: C1-O2-C3-C4 0°; O2-C3-C4-O5 -60°; C3-C4-O5-C6 177°; C4-O5-C6-C7 -175°; C3-N12-C13-F14 -176° | 0.043
- 5: C1-O2-C3-C4 -4°; O2-C3-C4-O5 -51°; C3-C4-O5-C6 -72°; C4-O5-C6-C7 -1°; C3-N12-C13-F14 -69° | 0.098

CC(=O)O[C@H]1C[C@@H]1c1ccco1

- 1: C1-C2-O4-C5 179°; C2-O4-C5-C6 -161°; C6-C7-C8-C9 -108° | 0.000
- 2: C1-C2-O4-C5 -179°; C2-O4-C5-C6 -159°; C6-C7-C8-C9 -108° | 0.002
- 3: C1-C2-O4-C5 -179°; C2-O4-C5-C6 90°; C6-C7-C8-C9 148° | 0.005
- 4: C1-C2-O4-C5 179°; C2-O4-C5-C6 90°; C6-C7-C8-C9 16° | 0.021
- 5: C1-C2-O4-C5 180°; C2-O4-C5-C6 92°; C6-C7-C8-C9 -95° | 0.035